One bond to hydrogen stretched or pressed: calculated positions (Å) and forces (eV/Å, ±0.009); atoms in the order of the SMILES, hydrogens last

molecule,bond,relaxed length (Å),length (Å),"force on H, away from its neighbour (eV/Å)",energy above the relaxed shape (eV)
N#CC[C@H]1C[C@H]1/C=C/c1ccco1,C11–H23,1.076,1.183,-2.928,0.176

**N#CC[C@H]1C[C@H]1/C=C/c1ccco1**

Positions:
N1 2.480 2.950 -0.993
C2 2.259 1.870 -1.345
C3 1.946 0.515 -1.804
C4 0.680 0.490 -2.625
C5 -0.133 -0.772 -2.662
C6 -0.663 0.426 -1.929
C7 -0.748 0.471 -0.453
C8 -0.765 -0.606 0.344
C9 -0.823 -0.563 1.786
C10 -0.848 -1.554 2.722
C11 -0.905 -0.908 3.995
C12 -0.909 0.422 3.737
O13 -0.859 0.654 2.398
H14 1.838 -0.121 -0.925
H15 2.790 0.140 -2.383
H16 0.717 1.081 -3.529
H17 0.229 -1.601 -2.072
H18 -0.603 -1.051 -3.593
H19 -1.440 0.983 -2.437
H20 -0.792 1.456 -0.001
H21 -0.742 -1.602 -0.082
H22 -0.831 -2.610 2.520
H23 -0.941 -1.414 5.064
H24 -0.940 1.295 4.361

Forces:
N1 0.001 -0.019 -0.013
C2 0.004 0.025 0.014
C3 0.005 -0.012 0.002
C4 -0.007 -0.014 0.004
C5 0.012 0.001 -0.025
C6 -0.003 0.030 0.011
C7 -0.003 0.031 0.007
C8 -0.005 -0.034 0.020
C9 0.003 -0.004 -0.021
C10 -0.003 -0.095 0.022
C11 -0.089 -1.211 2.509
C12 0.003 0.040 0.078
O13 -0.003 -0.003 0.020
H14 0.004 0.002 -0.006
H15 -0.009 0.005 0.006
H16 -0.003 0.003 -0.003
H17 0.004 -0.008 0.005
H18 -0.004 -0.003 -0.002
H19 0.001 -0.011 0.004
H20 0.000 -0.017 -0.007
H21 0.003 0.012 0.004
H22 0.001 0.011 0.001
H23 0.089 1.264 -2.640
H24 -0.001 0.007 0.008